Computed conformers (gas phase, atoms numbered as in the SMILES, hydrogens last, machine-learned potential, ±0.4 kJ/mol)

FC(F)(F)Oc1nonc1NO/C=N/c1ccc2cccnc2c1:

conformer: shape | ΔE (kJ/mol)
1: F1-C2-O5-C6 62°; C2-O5-C6-N7 -3°; N9-C10-N11-O12 20°; C10-N11-O12-C13 81°; N11-O12-C13-N14 2° | 0.0
2: F1-C2-O5-C6 -180°; C2-O5-C6-N7 0°; N9-C10-N11-O12 18°; C10-N11-O12-C13 80°; N11-O12-C13-N14 6° | 0.6
3: F1-C2-O5-C6 62°; C2-O5-C6-N7 -4°; N9-C10-N11-O12 -16°; C10-N11-O12-C13 -83°; N11-O12-C13-N14 -5° | 0.7
4: F1-C2-O5-C6 61°; C2-O5-C6-N7 0°; N9-C10-N11-O12 -127°; C10-N11-O12-C13 115°; N11-O12-C13-N14 1°; hydrogen bond N11-H···N14 1.99 Å | 1.8
5: F1-C2-O5-C6 61°; C2-O5-C6-N7 -1°; N9-C10-N11-O12 18°; C10-N11-O12-C13 81°; N11-O12-C13-N14 6° | 2.8

FC(F)(F)Oc1nonc1NO/C=N\c1ccc2cccnc2c1:

1: F1-C2-O5-C6 -178°; C2-O5-C6-N7 -4°; N9-C10-N11-O12 129°; C10-N11-O12-C13 121°; N11-O12-C13-N14 -170° | 0.0
2: F1-C2-O5-C6 62°; C2-O5-C6-N7 -1°; N9-C10-N11-O12 129°; C10-N11-O12-C13 123°; N11-O12-C13-N14 -178° | 0.1
3: F1-C2-O5-C6 60°; C2-O5-C6-N7 2°; N9-C10-N11-O12 -27°; C10-N11-O12-C13 107°; N11-O12-C13-N14 -172° | 6.0
4: F1-C2-O5-C6 61°; C2-O5-C6-N7 0°; N9-C10-N11-O12 -33°; C10-N11-O12-C13 105°; N11-O12-C13-N14 -179° | 8.3

COC1CCN(C)CC1:

1: C1-O2-C3-C4 166°; O2 on C3 equatorial; C7 on N6 equatorial | 0.0
2: C1-O2-C3-C4 -62°; O2 on C3 equatorial; C7 on N6 equatorial | 8.4
3: C1-O2-C3-C4 -71°; O2 on C3 axial; C7 on N6 axial | 14.7
4: C1-O2-C3-C4 -172° | 25.9
5: C1-O2-C3-C4 174° | 31.8

CC[C@@](C)(CCCc1cnccn1)[C@@H]1C[C@@H](O)[C@@H]1CCO:

1: C1-C2-C3-C4 -63°; C2-C3-C5-C6 173°; C3-C5-C6-C7 174°; C5-C6-C7-C8 177°; C6-C7-C8-C9 105°; hydrogen bond O21-H···O17 2.09 Å | 0.0
2: C1-C2-C3-C4 174°; C2-C3-C5-C6 -39°; C3-C5-C6-C7 -66°; C5-C6-C7-C8 -171°; C6-C7-C8-C9 -106°; hydrogen bond O17-H···O21 2.05 Å | 0.0
3: C1-C2-C3-C4 -177°; C2-C3-C5-C6 -164°; C3-C5-C6-C7 -161°; C5-C6-C7-C8 69°; C6-C7-C8-C9 76° | 7.4
4: C1-C2-C3-C4 -61°; C2-C3-C5-C6 162°; C3-C5-C6-C7 67°; C5-C6-C7-C8 166°; C6-C7-C8-C9 108° | 14.9
5: C1-C2-C3-C4 -63°; C2-C3-C5-C6 173°; C3-C5-C6-C7 176°; C5-C6-C7-C8 180°; C6-C7-C8-C9 -178° | 15.9

OC[N@@]1[C@@H]2C[C@H](Cl)C[C@@]21NCc1cnns1:

1: H17-O1-C2-N3 -55°; O1-C2-N3-C4 -159°; C8-C9-N10-C11 -57°; C9-N10-C11-C12 -160°; N10-C11-C12-C13 85° | 0.0
2: H17-O1-C2-N3 -60°; O1-C2-N3-C4 -22°; C8-C9-N10-C11 61°; C9-N10-C11-C12 73°; N10-C11-C12-C13 62°; hydrogen bond O1-H···N10 2.04 Å | 1.3
3: H17-O1-C2-N3 -58°; O1-C2-N3-C4 -27°; C8-C9-N10-C11 -49°; C9-N10-C11-C12 -72°; N10-C11-C12-C13 95°; hydrogen bond O1-H···N10 2.07 Å | 3.0
4: H17-O1-C2-N3 -60°; O1-C2-N3-C4 -22°; C8-C9-N10-C11 63°; C9-N10-C11-C12 -180°; N10-C11-C12-C13 -47°; hydrogen bond O1-H···N10 2.03 Å | 4.1

COC(=O)COC(=N)C[SiH3]:

1: C1-O2-C3-O4 -1°; O2-C3-C5-O6 -172°; C3-C5-O6-C7 70°; C5-O6-C7-N8 10°; O6-C7-C9-Si10 78° | 0.0
2: C1-O2-C3-O4 3°; O2-C3-C5-O6 15°; C3-C5-O6-C7 69°; C5-O6-C7-N8 6°; O6-C7-C9-Si10 77° | 2.7
3: C1-O2-C3-O4 0°; O2-C3-C5-O6 172°; C3-C5-O6-C7 -73°; C5-O6-C7-N8 -6°; O6-C7-C9-Si10 60° | 3.3
4: C1-O2-C3-O4 -1°; O2-C3-C5-O6 -168°; C3-C5-O6-C7 71°; C5-O6-C7-N8 4°; O6-C7-C9-Si10 -77° | 3.5
5: C1-O2-C3-O4 0°; O2-C3-C5-O6 -178°; C3-C5-O6-C7 179°; C5-O6-C7-N8 0°; O6-C7-C9-Si10 -83° | 10.3